Relaxed molecules: computed positions (Å); atoms in the order of the SMILES, hydrogens last

30
C11H13N3O3
C 0.048 2.297 1.592
N 0.181 0.853 1.670
C 0.091 0.129 0.628
C 0.268 -1.361 0.755
N 0.567 -1.722 2.110
C 0.771 -3.016 2.452
C 1.055 -3.273 3.911
O 0.727 -3.914 1.627
C -0.199 0.609 -0.756
C -1.418 1.225 -1.043
C -1.705 1.659 -2.330
C -0.749 1.472 -3.316
N -1.039 1.938 -4.679
O -0.186 1.749 -5.532
O -2.114 2.485 -4.871
C 0.468 0.860 -3.066
C 0.734 0.422 -1.776
H 0.068 2.698 0.579
H 0.858 2.740 2.168
H -0.885 2.590 2.071
H 1.061 -1.695 0.080
H -0.641 -1.859 0.407
H 0.586 -0.972 2.780
H 1.049 -2.366 4.511
H 2.026 -3.756 3.995
H 0.306 -3.964 4.292
H -2.147 1.362 -0.257
H -2.641 2.134 -2.575
H 1.179 0.738 -3.867
H 1.680 -0.057 -1.561

SMILES: C/N=C(/CNC(C)=O)c1ccc([N+](=O)[O-])cc1


17
C7H9F
C 0.270 0.511 3.233
C 0.635 0.907 1.842
C 0.203 0.293 0.731
C 0.592 0.721 -0.598
C 0.206 0.171 -1.768
C -0.684 -0.963 -1.908
C -1.043 -1.490 -3.079
F -0.594 -0.995 -4.243
H -0.233 1.329 3.751
H -0.389 -0.355 3.237
H 1.160 0.268 3.816
H 1.301 1.758 1.731
H -0.461 -0.558 0.832
H 1.264 1.571 -0.640
H 0.584 0.600 -2.686
H -1.105 -1.438 -1.035
H -1.706 -2.330 -3.214

SMILES: C/C=C/C=C\C=C/F


18
C5H9BO3
C -3.068 -0.774 -0.037
C -2.293 -1.818 -0.337
O -0.943 -1.870 -0.342
C -0.283 -0.661 0.007
C 1.188 -0.925 -0.073
C 2.160 -0.002 -0.013
B 1.961 1.528 0.144
O 0.697 2.026 0.330
O 3.081 2.311 0.090
H -4.138 -0.904 -0.084
H -2.684 0.191 0.250
H -2.708 -2.774 -0.622
H -0.588 0.138 -0.669
H -0.574 -0.363 1.018
H 1.438 -1.974 -0.184
H 3.179 -0.364 -0.084
H 0.644 2.979 0.410
H 2.930 3.252 0.193

SMILES: C=COC/C=C\B(O)O


9
C2H3ClO3
Cl -1.936 0.296 1.030
C -0.173 0.203 0.753
C 0.149 0.393 -0.744
O 0.976 -0.717 -1.038
O 0.375 -1.718 -0.218
O 0.363 -1.040 1.069
H 0.284 0.927 1.419
H 0.730 1.289 -0.943
H -0.769 0.369 -1.327

SMILES: Cl[C@@H]1COOO1


21
C8H8N2O2Si
N -2.587 -2.927 0.258
C -2.608 -1.986 -0.419
Si -2.627 -0.433 -1.423
C -1.919 0.922 -0.346
C -0.491 0.637 0.023
C 0.553 1.080 -0.794
C 1.873 0.793 -0.483
C 2.137 0.053 0.658
N 3.531 -0.251 0.998
O 4.400 0.147 0.236
O 3.740 -0.884 2.022
C 1.128 -0.408 1.489
C -0.187 -0.113 1.161
H -4.026 -0.177 -1.797
H -1.793 -0.666 -2.610
H -1.996 1.864 -0.893
H -2.541 1.012 0.545
H 0.330 1.660 -1.681
H 2.689 1.133 -1.102
H 1.377 -0.982 2.366
H -0.985 -0.473 1.794

SMILES: N#C[SiH2]Cc1ccc([N+](=O)[O-])cc1


23
C6H15NSi
N 2.638 -1.947 0.518
C 1.519 -1.692 -0.386
C 0.860 -0.365 -0.064
C 0.200 -0.306 1.315
C -0.758 0.875 1.190
C -1.387 0.678 -0.204
Si -2.024 2.256 -0.972
C -0.274 -0.006 -1.047
H 2.299 -2.078 1.462
H 3.111 -2.803 0.262
H 1.913 -1.661 -1.404
H 0.749 -2.475 -0.363
H 1.630 0.410 -0.102
H -0.370 -1.224 1.490
H 0.919 -0.189 2.125
H -1.506 0.917 1.980
H -0.185 1.805 1.228
H -2.224 -0.017 -0.100
H -0.889 3.193 -1.132
H -2.612 2.001 -2.304
H -3.049 2.896 -0.119
H -0.665 -0.904 -1.528
H 0.106 0.636 -1.844

SMILES: NC[C@@H]1CC[C@@H]([SiH3])C1